## Electron affinities of radicals (computed, gas phase, 298.15 K, from a machine-learned potential, ±2 kJ/mol)

radical: anion | electron affinity (kJ/mol)
[CH2]C(=O)NCC(N)CF: [CH2-]C(=O)NCC(N)CF | 177
CC(=O)[N]CC(N)CF: CC(=O)[N-]CC(N)CF | 290
CC(=O)NCC([NH])CF: CC(=O)NCC([NH-])CF | 175
[CH2]C(=O)NCC(N)c1ccccc1: [CH2-]C(=O)NCC(N)c1ccccc1 | 168
CC(=O)[N]CC(N)c1ccccc1: CC(=O)[N-]CC(N)c1ccccc1 | 282
CC(=O)NCC([NH])c1ccccc1: CC(=O)NCC([NH-])c1ccccc1 | 165
[CH2]C(=O)NCC(N)c1ccco1: [CH2-]C(=O)NCC(N)c1ccco1 | 170
CC(=O)[N]CC(N)c1ccco1: CC(=O)[N-]CC(N)c1ccco1 | 283
CC(=O)NCC([NH])c1ccco1: CC(=O)NCC([NH-])c1ccco1 | 172
[CH2]C(=O)NCCN: [CH2-]C(=O)NCCN | 159
CC(=O)[N]CCN: CC(=O)[N-]CCN | 267
CC(=O)NCC[NH]: CC(=O)NCC[NH-] | 137
[CH2]C(=O)OC(N)C[SiH3]: [CH2-]C(=O)OC(N)C[SiH3] | 196
[CH2]C(=O)OCC(C)N: [CH2-]C(=O)OCC(C)N | 181
CC(=O)OCC(C)[NH]: CC(=O)OCC(C)[NH-] | 111